# Computed conformers of O=C1NC(=O)[C@@H](C2CC2)[C@H]1Cc1ccccc1 (isolated molecules, atoms numbered as in the SMILES, hydrogens last, from a machine-learned potential, ±0.4 kJ/mol)

{"conformer": "1", "shape": "C4-C6-C7-C8 36°; C6-C10-C11-C12 -68°; C10-C11-C12-C13 127°", "delta_e_kj_per_mol": 0.0}
{"conformer": "2", "shape": "C4-C6-C7-C8 -152°; C6-C10-C11-C12 -74°; C10-C11-C12-C13 129°", "delta_e_kj_per_mol": 2.1}
{"conformer": "3", "shape": "C4-C6-C7-C8 -161°; C6-C10-C11-C12 62°; C10-C11-C12-C13 71°", "delta_e_kj_per_mol": 3.4}